Computed forces (±0.009 eV/Å), one bond to hydrogen stretched or pressed. Atoms in the order of the SMILES, hydrogens last

molecule	bond	relaxed length (Å)	length (Å)	force on H, away from its neighbour (eV/Å)	energy above the relaxed shape (eV)
C(=C/c1cccs1)/c1ccccc1	C12–H22	1.08	1.00	3.88	0.15
C=C(C)[C@@](N)(O)Cc1ccc(C(F)(F)F)cc1	C7–H26	1.09	1.00	3.67	0.14